Enthalpies of isomers of C12H12F3NO2 (computed, isolated molecules, 298.15 K, from a machine-learned potential, ±0.3 kcal/mol):

isomer                            ΔH relative to the lowest isomer listed (kcal/mol)
CC(=O)N/C=C\OCc1ccc(C(F)(F)F)cc1  0.0
CC(=O)N/C=C/OCc1ccc(C(F)(F)F)cc1  2.8